Reaction enthalpies from bond strengths (computed, isolated molecules, 298.15 K, bond dissociation enthalpies in kJ/mol, ±2 kJ/mol)

CC(C)c1ccc(Cl)o1 + C -> CC(C)(C)c1ccc(Cl)o1 + [H][H]
Broken: C-H in CC(C)c1ccc(Cl)o1 344, C-H in C 438
Formed: C-C in CC(C)(C)c1ccc(Cl)o1 306, H-H in [H][H] 435
ΔH = 782 - 741 = 41 kJ/mol

CC(=O)C=NOC(C)=O + O -> CO + CC(=O)C=NOC=O
Broken: C-C in CC(=O)C=NOC(C)=O 391, O-H in O 496
Formed: C-O in CO 384, C-H in CC(=O)C=NOC=O 413
ΔH = 887 - 797 = 90 kJ/mol

N#CCCC(CC=O)C1CO1 + Cl -> N#CCCCl + O=CCCC1CO1
Broken: C-C in N#CCCC(CC=O)C1CO1 366, Cl-H in Cl 431
Formed: C-Cl in N#CCCCl 352, C-H in O=CCCC1CO1 409
ΔH = 797 - 761 = 36 kJ/mol